Geometry and vibrations (computed, isolated molecules, Å, at the energy minimum)

CC(=O)OC/C=C\c1ccc(N)cc1, C11H13NO2:

Harmonic vibrations (cm^-1): 31, 48, 55, 77, 81, 118, 165, 190, 282, 290, 339, 348, 401, 418, 420, 432, 499, 566, 608, 608, 634, 654, 674, 734, 759, 805, 835, 844, 860, 870, 959, 965, 990, 1001, 1006, 1033, 1055, 1072, 1087, 1103, 1149, 1204, 1218, 1259, 1274, 1311, 1318, 1337, 1362, 1393, 1414, 1443, 1468, 1482, 1488, 1502, 1559, 1623, 1656, 1673, 1687, 1798, 3065, 3090, 3142, 3142, 3150, 3168, 3171, 3182, 3184, 3193, 3203, 3568, 3671
Zero-point energy: 6.042 eV
Entropy at 298.15 K (vibrations below 60 cm^-1 counted as 60): 492.3 J/(mol K)
Rotational constants (GHz): 1.644, 0.306, 0.269

27
CC(=O)OC/C=C\c1ccc(N)cc1
H 4.25 1.59 -0.42
C -3.72 -2.35 0.50
C -1.98 0.90 0.38
C 3.29 1.10 -0.46
C 2.97 0.30 -1.56
C -1.14 0.97 1.62
H 0.67 1.04 2.62
H -2.91 -2.99 0.83
O -3.91 -0.29 1.73
H -3.81 -2.46 -0.58
H -4.64 -2.64 0.99
H -0.12 -0.69 -0.58
C 0.20 0.89 1.66
H 3.74 -0.67 -3.17
H -1.68 1.12 2.55
C 1.73 -0.34 -1.58
O -2.41 -0.45 0.07
C 1.12 0.66 0.54
C -3.39 -0.93 0.86
H 1.47 -0.98 -2.42
H -1.41 1.21 -0.49
N 3.86 0.17 -2.63
H 4.82 0.32 -2.39
C 0.82 -0.16 -0.55
H 2.65 1.89 1.41
C 2.38 1.27 0.57
H -2.86 1.52 0.49

CC(C)(C)/C=C/CC(C)(C)C, C11H22:

Harmonic vibrations (cm^-1): 25, 54, 70, 115, 185, 228, 236, 247, 263, 274, 284, 290, 307, 330, 343, 346, 368, 408, 410, 430, 445, 503, 579, 744, 774, 841, 899, 931, 945, 951, 952, 954, 960, 960, 968, 1005, 1037, 1048, 1051, 1059, 1109, 1177, 1235, 1244, 1246, 1283, 1307, 1315, 1331, 1345, 1367, 1396, 1400, 1401, 1401, 1425, 1428, 1480, 1485, 1486, 1490, 1492, 1493, 1494, 1508, 1510, 1510, 1514, 1523, 1525, 1717, 3008, 3020, 3022, 3022, 3024, 3027, 3030, 3057, 3095, 3096, 3098, 3099, 3100, 3102, 3102, 3104, 3106, 3106, 3108, 3110, 3110, 3158
Zero-point energy: 8.317 eV
Entropy at 298.15 K (vibrations below 60 cm^-1 counted as 60): 483.9 J/(mol K)
Rotational constants (GHz): 2.171, 0.462, 0.460

33
CC(C)(C)/C=C/CC(C)(C)C
C -1.23 0.49 -1.08
H -0.16 0.87 3.07
H -0.50 3.08 -1.64
H -0.29 -2.06 4.06
C -0.29 0.99 -2.19
C 0.25 -1.07 2.21
H 1.41 0.76 2.28
H -1.65 -0.47 -1.39
H 0.92 2.30 -0.94
H 2.22 -1.47 1.38
H 0.90 2.74 -2.65
H -0.28 1.26 0.76
C 0.84 -0.00 -2.41
H 1.20 -2.90 1.49
H -2.07 1.20 -1.01
H -0.72 -1.73 0.35
C -1.10 1.12 -3.48
C 1.48 -1.97 1.99
H 1.93 -2.22 2.95
C 0.69 0.22 2.89
C -0.75 -1.81 3.10
C -0.39 -0.83 0.87
H -1.93 1.83 -3.35
C -0.60 0.35 0.27
C 0.29 2.36 -1.83
H -1.08 -2.73 2.63
H 1.16 -0.01 3.85
H 0.45 -0.99 -2.68
H -1.53 0.16 -3.77
H 1.49 0.33 -3.22
H -0.48 1.48 -4.30
H 1.44 -0.12 -1.51
H -1.63 -1.19 3.29

CC(C)(C)/C=C\CC(C)(C)C, C11H22:

Harmonic vibrations (cm^-1): 39, 48, 93, 156, 174, 215, 234, 238, 270, 274, 281, 291, 302, 336, 339, 377, 381, 403, 410, 420, 446, 550, 632, 716, 750, 788, 903, 916, 940, 948, 950, 952, 956, 960, 961, 1000, 1027, 1054, 1055, 1059, 1091, 1182, 1233, 1248, 1252, 1267, 1284, 1319, 1332, 1343, 1399, 1399, 1401, 1403, 1423, 1428, 1450, 1477, 1484, 1488, 1489, 1492, 1494, 1494, 1508, 1509, 1513, 1516, 1523, 1526, 1697, 3007, 3021, 3024, 3024, 3027, 3029, 3032, 3095, 3096, 3098, 3099, 3099, 3102, 3102, 3103, 3107, 3108, 3111, 3121, 3122, 3133, 3150
Zero-point energy: 8.327 eV
Entropy at 298.15 K (vibrations below 60 cm^-1 counted as 60): 478.5 J/(mol K)
Rotational constants (GHz): 2.055, 0.533, 0.522

33
CC(C)(C)/C=C\CC(C)(C)C
H 3.79 1.07 0.35
H 0.24 -0.04 2.53
H 0.65 -1.98 -0.95
H 1.49 0.96 3.28
C 1.31 0.16 2.56
C -1.26 0.69 -1.90
C 3.36 0.78 1.31
H 3.56 1.58 2.03
H -3.19 0.63 0.05
H -1.89 0.90 -2.77
C -1.79 -0.52 -1.14
H 2.57 -1.03 -0.19
H -0.24 0.52 -2.25
H -2.56 -1.53 -2.89
H -3.61 -1.08 -0.10
H 1.56 2.10 -0.29
C 1.65 -0.60 0.19
C -1.86 -1.72 -2.08
H -1.26 1.58 -1.27
H -2.19 -2.62 -1.55
C 1.20 1.84 0.70
H -0.89 -1.94 -2.53
C -3.20 -0.22 -0.63
H 0.12 1.76 0.66
C 1.85 0.54 1.18
H -1.34 -1.68 0.60
H 3.87 -0.12 1.65
C 0.52 -1.16 -0.26
H 1.46 2.65 1.39
C -0.90 -0.83 0.08
H 1.80 -0.74 2.93
H -0.95 0.02 0.76
H -3.87 0.02 -1.46

CC(C)(C)/C=C/CCC(=O)O, C9H16O2:

Harmonic vibrations (cm^-1): 26, 38, 62, 103, 131, 176, 235, 246, 285, 297, 307, 336, 342, 371, 426, 452, 514, 531, 548, 626, 662, 766, 820, 845, 878, 944, 946, 957, 961, 999, 1009, 1046, 1051, 1056, 1118, 1162, 1208, 1227, 1245, 1263, 1314, 1318, 1326, 1348, 1379, 1396, 1402, 1424, 1427, 1466, 1483, 1486, 1491, 1494, 1509, 1510, 1525, 1718, 1817, 3023, 3025, 3032, 3045, 3051, 3091, 3098, 3100, 3103, 3104, 3106, 3107, 3111, 3112, 3173, 3769
Zero-point energy: 6.453 eV
Entropy at 298.15 K (vibrations below 60 cm^-1 counted as 60): 468.1 J/(mol K)
Rotational constants (GHz): 2.186, 0.436, 0.425

27
CC(C)(C)/C=C/CCC(=O)O
C 0.26 0.89 -0.17
H 2.05 2.87 0.14
H 2.89 -0.43 1.65
H -0.68 -0.60 0.97
H -3.32 -3.84 -0.37
H 0.11 1.67 -0.91
H 2.26 -0.57 -1.35
C -2.92 -2.02 -0.24
O -3.16 -3.11 -0.99
C -2.69 -0.80 -1.09
C -2.18 0.40 -0.29
C 1.84 -0.36 1.34
H 1.53 -1.33 0.96
H -3.65 -0.57 -1.57
H -2.00 -1.07 -1.89
H 3.21 2.01 1.16
H 1.25 -0.14 2.23
H -2.87 0.58 0.53
C 2.16 2.07 0.87
C 1.69 0.73 0.29
O -2.91 -2.05 0.96
H -2.20 1.28 -0.94
H 1.57 2.34 1.75
C -0.80 0.18 0.24
H 2.45 1.15 -1.70
H 3.60 0.34 -0.65
C 2.55 0.39 -0.93

CC(C)(C)/C=C\CS, C7H14S:

Harmonic vibrations (cm^-1): 51, 93, 171, 197, 218, 242, 258, 292, 303, 316, 380, 382, 403, 528, 617, 693, 752, 761, 835, 910, 948, 949, 961, 994, 1008, 1046, 1055, 1070, 1190, 1248, 1255, 1265, 1274, 1322, 1400, 1401, 1420, 1445, 1481, 1489, 1491, 1493, 1510, 1515, 1525, 1694, 2705, 3026, 3030, 3033, 3072, 3101, 3104, 3106, 3110, 3120, 3123, 3132, 3152, 3167
Zero-point energy: 5.259 eV
Entropy at 298.15 K (vibrations below 60 cm^-1 counted as 60): 411.9 J/(mol K)
Rotational constants (GHz): 3.222, 0.832, 0.803

22
CC(C)(C)/C=C\CS
H 0.39 -2.42 -0.47
C -1.17 0.66 -0.71
H 0.42 -0.14 3.25
C 0.10 0.38 2.35
C 1.18 0.16 0.06
H -1.96 0.34 -1.40
H -0.80 -1.75 0.64
H -0.86 1.67 -1.00
H -0.33 -0.70 -2.90
H 2.16 0.78 1.77
H -1.24 -2.06 -1.04
H -0.78 -0.13 1.97
S -0.38 2.03 2.95
C 0.01 -0.31 -0.79
H -1.60 0.72 0.29
C 1.22 0.44 1.36
H 0.80 0.62 -2.59
H -0.63 2.55 1.74
C -0.44 -1.72 -0.39
H 2.11 0.28 -0.48
C 0.48 -0.36 -2.25
H 1.32 -1.05 -2.36

CC(C)(C)/C=C/CS(C)(=O)=O, C8H16O2S:

Harmonic vibrations (cm^-1): 28, 51, 66, 115, 176, 199, 228, 235, 247, 284, 294, 306, 332, 338, 348, 413, 427, 450, 472, 522, 565, 700, 754, 795, 841, 907, 947, 952, 962, 963, 970, 990, 1008, 1048, 1051, 1094, 1158, 1178, 1242, 1245, 1269, 1314, 1330, 1348, 1350, 1378, 1398, 1404, 1429, 1447, 1461, 1464, 1487, 1491, 1494, 1510, 1511, 1526, 1715, 3025, 3028, 3033, 3054, 3063, 3102, 3105, 3106, 3108, 3110, 3112, 3114, 3121, 3170, 3177, 3190
Zero-point energy: 6.314 eV
Entropy at 298.15 K (vibrations below 60 cm^-1 counted as 60): 476.5 J/(mol K)
Rotational constants (GHz): 2.131, 0.412, 0.408

27
CC(C)(C)/C=C/CS(C)(=O)=O
H 1.91 -1.54 -1.14
H -2.42 0.03 0.36
H 0.81 0.20 3.20
C -0.65 1.78 1.50
H -1.34 2.18 2.24
H -0.48 -0.66 -4.13
C -0.16 -0.87 -3.12
O 2.35 -0.90 -3.82
C 1.04 0.26 -0.31
H 0.34 2.19 1.69
C -2.06 -0.28 1.34
H -2.08 -1.37 1.39
H 0.31 -1.46 0.61
H -0.17 -1.26 3.08
C -0.64 0.25 1.59
C 0.28 -0.37 0.58
H 2.95 -0.10 -1.26
H -0.82 -0.40 -2.40
C -0.19 -0.17 2.99
S 1.45 -0.15 -2.98
H -0.87 0.22 3.74
H -0.08 -1.94 -2.96
C 1.92 -0.46 -1.28
H -0.98 2.11 0.52
O 1.32 1.27 -3.15
H -2.75 0.11 2.10
H 1.04 1.34 -0.38